# Vibrations, calculated (gas phase, harmonic)

## O=C(O)C[C@@H]1C(=O)N[C@@H]1Cc1ccccc1, C12H13NO3

Harmonic vibrations (cm^-1): 28, 35, 42, 63, 65, 76, 122, 192, 211, 242, 336, 350, 390, 412, 422, 481, 515, 522, 552, 600, 629, 641, 665, 690, 713, 744, 760, 822, 855, 862, 895, 910, 935, 952, 987, 990, 1007, 1018, 1022, 1050, 1094, 1116, 1150, 1166, 1174, 1182, 1196, 1199, 1212, 1234, 1238, 1280, 1303, 1334, 1336, 1362, 1370, 1391, 1413, 1436, 1466, 1488, 1492, 1533, 1633, 1654, 1812, 1847, 3046, 3063, 3065, 3097, 3104, 3112, 3169, 3171, 3187, 3196, 3208, 3618, 3769
Zero-point energy: 6.368 eV
Entropy at 298.15 K (vibrations below 60 cm^-1 counted as 60): 514.0 J/(mol K)
Rotational constants (GHz): 0.840, 0.300, 0.246

## CN(C)CC(=O)n1ccc(F)c1, C8H11FN2O

Harmonic vibrations (cm^-1): 44, 57, 84, 125, 157, 199, 257, 262, 323, 333, 377, 390, 437, 442, 554, 590, 617, 634, 677, 697, 744, 791, 865, 886, 953, 998, 1009, 1062, 1072, 1082, 1093, 1123, 1172, 1209, 1244, 1270, 1309, 1311, 1370, 1380, 1410, 1448, 1458, 1474, 1492, 1494, 1504, 1509, 1519, 1533, 1649, 1772, 2954, 2961, 2982, 3068, 3078, 3084, 3126, 3130, 3270, 3301, 3308
Zero-point energy: 5.066 eV
Entropy at 298.15 K (vibrations below 60 cm^-1 counted as 60): 445.7 J/(mol K)
Rotational constants (GHz): 1.969, 0.520, 0.456

## C#CCC[C@@H](CO)[S@@](C)=O, C7H12O2S

Harmonic vibrations (cm^-1): 29, 46, 95, 143, 160, 201, 218, 232, 273, 292, 332, 339, 393, 419, 543, 596, 641, 645, 654, 678, 710, 825, 853, 932, 950, 960, 972, 1022, 1056, 1073, 1118, 1134, 1181, 1228, 1236, 1289, 1321, 1336, 1370, 1380, 1406, 1455, 1468, 1474, 1484, 1490, 1512, 2172, 3016, 3047, 3052, 3053, 3056, 3081, 3095, 3108, 3154, 3161, 3461, 3697
Zero-point energy: 4.917 eV
Entropy at 298.15 K (vibrations below 60 cm^-1 counted as 60): 447.2 J/(mol K)
Rotational constants (GHz): 1.567, 0.781, 0.660

## C#CCC[C@@H](CO)[S@](C)=O, C7H12O2S

Harmonic vibrations (cm^-1): 37, 57, 80, 132, 177, 212, 218, 254, 272, 294, 323, 340, 347, 455, 511, 541, 631, 651, 662, 665, 725, 815, 882, 942, 948, 951, 1007, 1044, 1071, 1102, 1111, 1120, 1215, 1222, 1242, 1309, 1326, 1337, 1374, 1387, 1396, 1457, 1472, 1475, 1487, 1493, 1515, 2178, 2996, 3030, 3052, 3053, 3057, 3073, 3082, 3096, 3159, 3162, 3462, 3689
Zero-point energy: 4.920 eV
Entropy at 298.15 K (vibrations below 60 cm^-1 counted as 60): 448.9 J/(mol K)
Rotational constants (GHz): 1.617, 0.698, 0.635